**Calculated electron affinities of radicals (isolated molecules, 298.15 K, ±0.5 kcal/mol)**

radical: anion | electron affinity (kcal/mol)
C=CCC([O])=CC(C)=O: C=CCC([O-])=CC(C)=O | 67.2
[O]C(=O)CC(=O)CO: O=C([O-])CC(=O)CO | 99.8
O=C(O)[CH]C(=O)CO: O=C(O)[CH-]C(=O)CO | 82.3